Computed geometry (gas phase, Å, at the energy minimum)

C=CC(C)(C)CNC(C)=O, C8H15NO:

25
C=CC(C)(C)CNC(C)=O
H 0.409 -3.179 0.195
C 1.665 -0.859 -0.357
H -0.597 -0.186 2.171
H -0.131 0.779 -1.658
C 2.569 0.115 -0.254
H 2.483 0.900 0.484
C 0.360 -2.450 1.005
H -0.567 -2.614 1.556
H 3.433 0.139 -0.903
C 0.328 -0.030 1.617
H 1.169 -0.160 2.297
H -1.719 -0.994 0.082
H 0.329 1.001 1.265
C -0.796 -0.841 -0.475
C -1.764 1.412 -0.619
C 0.412 -1.020 0.463
H -1.158 3.443 -0.489
H 1.196 -2.635 1.678
H -0.746 -1.586 -1.272
H -2.593 3.172 -1.470
O -2.621 1.173 0.215
C -1.607 2.783 -1.230
H 1.812 -1.625 -1.115
H -0.987 2.782 -2.124
N -0.880 0.477 -1.061

Rotational constants (GHz): 2.060, 0.849, 0.728

C=CC(C)(C)CS, C6H12S:

19
C=CC(C)(C)CS
H 1.967 -0.145 0.502
H 1.119 1.845 1.363
H -1.377 1.472 -0.374
C 0.216 2.088 0.821
H -1.174 -2.167 0.450
C 0.018 -0.649 -1.452
C 1.088 -0.694 0.831
H -0.896 -0.401 -1.992
H 1.288 -1.758 0.698
C -1.357 -1.096 0.546
H 0.178 -1.724 -1.555
C -0.475 1.166 0.152
H -2.255 -0.851 -0.022
C -0.149 -0.299 0.037
S 1.431 0.105 -2.301
H 0.935 -0.510 1.895
H -1.546 -0.871 1.595
H 1.101 1.375 -2.042
H -0.114 3.116 0.846

Rotational constants (GHz): 2.654, 1.624, 1.321

C=CCC(C)(C)Br, C6H11Br:

18
C=CCC(C)(C)Br
C -0.160 0.576 0.735
C -1.626 0.645 0.449
H 0.012 0.613 1.813
H 0.334 1.447 0.295
H 0.713 0.040 -1.826
C 0.327 -0.840 -1.305
H 0.855 -1.718 -1.670
H 2.485 0.236 0.014
H 2.185 -0.510 1.592
H -2.237 -0.150 0.860
H -0.730 -0.938 -1.539
C 0.552 -0.660 0.183
H -3.264 1.625 -0.444
C 2.030 -0.617 0.520
C -2.199 1.612 -0.267
H 2.529 -1.525 0.186
Br -0.193 -2.255 1.095
H -1.614 2.419 -0.692

Rotational constants (GHz): 2.440, 1.176, 0.966

C=CCC(C)(C)C(C)=O, C8H14O:

23
C=CCC(C)(C)C(C)=O
H 1.544 1.424 0.450
H 2.154 -1.507 0.228
H 1.281 0.222 1.716
H -1.162 0.906 -1.120
H -1.322 3.410 1.658
C 1.667 -1.029 -0.621
H 0.455 1.173 -1.759
C -0.228 0.411 -1.382
O -0.549 -1.530 1.630
H 2.368 -0.326 -1.072
H 1.437 -1.794 -1.363
H -0.420 -0.292 -2.191
H -0.831 -2.500 -1.354
C -1.397 -2.136 -0.498
C -0.527 -1.328 0.435
C -0.478 2.873 1.250
C -0.343 1.558 1.423
C 0.803 0.754 0.892
H 0.259 3.447 0.703
H -1.094 1.013 1.983
H -1.828 -2.968 0.049
C 0.406 -0.279 -0.174
H -2.196 -1.504 -0.885

Rotational constants (GHz): 2.217, 1.190, 1.058

C=CCC(C)(C)CN, C7H15N:

23
C=CCC(C)(C)CN
H 2.327 -0.247 -1.434
H -3.623 -0.253 -1.084
H 1.661 -1.828 -1.027
C -1.646 -0.814 -0.604
H 1.287 0.211 2.099
H 1.384 1.820 -0.379
N -0.287 1.930 0.852
H -0.899 -0.597 1.370
H -1.440 -1.146 -1.616
H -1.271 1.702 0.791
H -3.110 0.005 0.672
C 1.706 -0.283 1.224
C 0.748 -0.179 0.042
C -2.854 -0.323 -0.328
H 0.756 -0.726 -2.071
H -0.223 2.936 0.773
C 0.437 1.293 -0.248
C 1.406 -0.781 -1.197
H -0.278 -1.999 0.514
H 1.902 -1.328 1.469
H -0.102 1.356 -1.201
H 2.660 0.192 0.986
C -0.541 -0.942 0.398

Rotational constants (GHz): 2.500, 1.593, 1.267

C=CCC(C)(C)F, C6H11F:

18
C=CCC(C)(C)F
H -1.525 -0.040 -0.117
H 0.320 0.400 -1.939
C -0.942 -2.590 -0.015
H -1.755 -2.371 -0.696
H -0.727 2.369 -0.547
C 1.064 0.325 -1.146
H 0.904 2.813 -0.027
H 1.422 -0.700 -1.106
F 1.454 0.572 1.156
C 0.046 2.183 0.198
H 1.896 0.984 -1.384
H -1.054 0.172 1.568
H -0.643 -3.624 0.084
C 0.452 0.726 0.178
C -0.339 -1.624 0.676
C -0.706 -0.177 0.592
H 0.473 -1.874 1.348
H -0.341 2.454 1.178

Rotational constants (GHz): 4.415, 1.623, 1.609